Calculated effects of one substituent (gas phase, 298.15 K, machine-learned potential, ±3 kJ/mol):

Bond dissociation enthalpy

substituent	molecule	product	bond dissociation enthalpy (kJ/mol)
phenyl	C=CC(OC(=O)CP(C)C)c1ccccc1	[CH]=C + CP(C)CC(=O)O[CH]c1ccccc1	373.7
methylthio	C=CC(OC(=O)CP(C)C)SC	[CH]=C + CS[CH]OC(=O)CP(C)C	397.6
carboxy	C=CC(OC(=O)CP(C)C)C(=O)O	[CH]=C + CP(C)CC(=O)O[CH]C(=O)O	401.7
mercapto	C=CC(S)OC(=O)CP(C)C	[CH]=C + CP(C)CC(=O)O[CH]S	403.8
tert-butyl	C=CC(OC(=O)CP(C)C)C(C)(C)C	[CH]=C + CP(C)CC(=O)O[CH]C(C)(C)C	413.6
H	C=CCOC(=O)CP(C)C	[CH]=C + [CH2]OC(=O)CP(C)C	415.5
cyanomethyl	C=CC(CC#N)OC(=O)CP(C)C	[CH]=C + CP(C)CC(=O)O[CH]CC#N	418.7

Hydrolysis of the C(=O)-N bond with O

substituent	molecule	product	reaction enthalpy (kJ/mol)
hydroxymethyl	O=C(NCF)c1cccc(CO)c1	NCF + O=C(O)c1cccc(CO)c1	-8.5
methylthio	CSc1cccc(C(=O)NCF)c1	CSc1cccc(C(=O)O)c1 + NCF	-7.5
vinyl	C=Cc1cccc(C(=O)NCF)c1	C=Cc1cccc(C(=O)O)c1 + NCF	-7.4
fluoro	O=C(NCF)c1cccc(F)c1	NCF + O=C(O)c1cccc(F)c1	-0.1
ethynyl	C#Cc1cccc(C(=O)NCF)c1	C#Cc1cccc(C(=O)O)c1 + NCF	0.1
cyclopropyl	O=C(NCF)c1cccc(C2CC2)c1	NCF + O=C(O)c1cccc(C2CC2)c1	0.3
acetyl	CC(=O)c1cccc(C(=O)NCF)c1	CC(=O)c1cccc(C(=O)O)c1 + NCF	0.4
methoxy	COc1cccc(C(=O)NCF)c1	COc1cccc(C(=O)O)c1 + NCF	0.9
aminomethyl	NCc1cccc(C(=O)NCF)c1	NCF + NCc1cccc(C(=O)O)c1	1.4
amino	Nc1cccc(C(=O)NCF)c1	NCF + Nc1cccc(C(=O)O)c1	1.5
dimethylamino	CN(C)c1cccc(C(=O)NCF)c1	CN(C)c1cccc(C(=O)O)c1 + NCF	1.5
methylsulfonyl	CS(=O)(=O)c1cccc(C(=O)NCF)c1	CS(=O)(=O)c1cccc(C(=O)O)c1 + NCF	3.0